Conformers, calculated (gas phase, atoms numbered as in the SMILES, hydrogens last, machine-learned potential, ±0.4 kJ/mol):

c1ccc2c(c1)ncc1cnnc(OCc3ccncn3)c12:

conformer: shape | ΔE (kJ/mol)
1: N12-C13-O14-C15 -2°; C13-O14-C15-C16 78°; O14-C15-C16-C17 6° | 0.0
2: N12-C13-O14-C15 0°; C13-O14-C15-C16 -76°; O14-C15-C16-C17 -10° | 0.1
3: N12-C13-O14-C15 -3°; C13-O14-C15-C16 -80°; O14-C15-C16-C17 108° | 1.1
4: N12-C13-O14-C15 2°; C13-O14-C15-C16 81°; O14-C15-C16-C17 -104° | 1.1

CC(C)(C)COC(=O)OCCC#N:

1: C1-C2-C5-O6 -61°; C2-C5-O6-C7 177°; C5-O6-C7-O8 0°; O6-C7-O9-C10 -180°; C7-O9-C10-C11 -79° | 0.0
2: C1-C2-C5-O6 61°; C2-C5-O6-C7 -179°; C5-O6-C7-O8 0°; O6-C7-O9-C10 -180°; C7-O9-C10-C11 78° | 0.5
3: C1-C2-C5-O6 61°; C2-C5-O6-C7 -103°; C5-O6-C7-O8 -5°; O6-C7-O9-C10 -179°; C7-O9-C10-C11 75° | 0.6
4: C1-C2-C5-O6 -61°; C2-C5-O6-C7 104°; C5-O6-C7-O8 3°; O6-C7-O9-C10 -179°; C7-O9-C10-C11 -80° | 0.8
5: C1-C2-C5-O6 61°; C2-C5-O6-C7 180°; C5-O6-C7-O8 0°; O6-C7-O9-C10 -180°; C7-O9-C10-C11 180° | 2.2

CC(C)c1cncc(O)c1:

1: C1-C2-C4-C5 118°; C7-C8-O9-H20 1° | 0.0
2: C1-C2-C4-C5 62°; C7-C8-O9-H20 0° | 1.7
3: C1-C2-C4-C5 -118°; C7-C8-O9-H20 180° | 2.3
4: C1-C2-C4-C5 62°; C7-C8-O9-H20 180° | 4.2

NC(=O)[C@@H](C=O)CO:

1: H9-N1-C2-O3 9°; N1-C2-C4-C5 54°; C2-C4-C5-O6 -54°; C2-C4-C7-O8 -62°; C4-C7-O8-H15 68°; hydrogen bond N1-H···O6 2.11 Å; hydrogen bond O8-H···O3 2.12 Å | 0.0
2: H9-N1-C2-O3 -169°; N1-C2-C4-C5 -104°; C2-C4-C5-O6 127°; C2-C4-C7-O8 -63°; C4-C7-O8-H15 -67°; hydrogen bond N1-H···O8 2.01 Å; hydrogen bond O8-H···O6 2.16 Å | 0.3
3: H9-N1-C2-O3 -159°; N1-C2-C4-C5 -34°; C2-C4-C5-O6 10°; C2-C4-C7-O8 -71°; C4-C7-O8-H15 59°; hydrogen bond N1-H···O6 1.99 Å | 12.6
4: H9-N1-C2-O3 8°; N1-C2-C4-C5 -144°; C2-C4-C5-O6 140°; C2-C4-C7-O8 65°; C4-C7-O8-H15 171°; hydrogen bond N1-H···O8 2.00 Å | 13.3

15
NC(=O)[C@@H](C=O)CO conformer 1, 0.0 kJ/mol
N 0.744 0.759 -1.914
C 0.795 -0.077 -0.856
O 1.416 -1.127 -0.854
C 0.051 0.403 0.392
C -1.395 0.754 0.096
O -1.731 1.534 -0.766
C 0.145 -0.633 1.500
O -0.465 -1.844 1.108
H 1.129 0.423 -2.779
H 0.032 1.471 -1.933
H 0.530 1.338 0.704
H -2.144 0.262 0.734
H 1.189 -0.782 1.776
H -0.394 -0.280 2.378
H 0.099 -2.200 0.412

15
NC(=O)[C@@H](C=O)CO conformer 2, 0.3 kJ/mol
N 1.085 -1.020 -1.212
C 1.171 -0.791 0.115
O 2.136 -1.078 0.798
C -0.043 -0.105 0.749
C 0.339 1.339 0.990
O -0.316 2.273 0.587
C -1.370 -0.218 0.011
O -1.342 0.390 -1.272
H 0.329 -0.616 -1.743
H 1.893 -1.400 -1.671
H -0.128 -0.568 1.735
H 1.271 1.496 1.553
H -1.617 -1.266 -0.150
H -2.154 0.227 0.625
H -1.253 1.336 -1.115

15
NC(=O)[C@@H](C=O)CO conformer 3, 12.6 kJ/mol
N 1.628 -0.813 -0.523
C 0.973 -0.595 0.650
O 1.149 -1.261 1.651
C -0.137 0.442 0.612
C 0.017 1.631 -0.301
O 0.863 1.777 -1.152
C -1.457 -0.266 0.248
O -1.479 -0.694 -1.094
H 1.670 -0.043 -1.175
H 2.414 -1.438 -0.469
H -0.248 0.815 1.632
H -0.753 2.407 -0.150
H -2.286 0.432 0.357
H -1.604 -1.091 0.947
H -0.748 -1.303 -1.232

15
NC(=O)[C@@H](C=O)CO conformer 4, 13.3 kJ/mol
N 0.029 -1.931 0.377
C -0.236 -1.159 -0.702
O -0.712 -1.592 -1.736
C 0.081 0.331 -0.555
C -0.974 1.126 -1.303
O -1.440 2.154 -0.876
C 0.249 0.865 0.854
O 1.396 0.245 1.439
H -0.069 -2.923 0.252
H 0.633 -1.574 1.099
H 1.020 0.478 -1.102
H -1.285 0.698 -2.264
H 0.375 1.945 0.804
H -0.647 0.655 1.442
H 1.580 0.681 2.272

CN(/C=C/CCl)Cc1ccc(Cl)cc1:

1: C1-N2-C3-C4 6°; C3-C4-C5-Cl6 107°; C1-N2-C7-C8 59°; N2-C7-C8-C9 -130° | 0.0
2: C1-N2-C3-C4 -5°; C3-C4-C5-Cl6 107°; C1-N2-C7-C8 -60°; N2-C7-C8-C9 -46° | 1.2
3: C1-N2-C3-C4 -6°; C3-C4-C5-Cl6 107°; C1-N2-C7-C8 -62°; N2-C7-C8-C9 -74° | 1.3
4: C1-N2-C3-C4 149°; C3-C4-C5-Cl6 111°; C1-N2-C7-C8 147°; N2-C7-C8-C9 150° | 4.7
5: C1-N2-C3-C4 161°; C3-C4-C5-Cl6 108°; C1-N2-C7-C8 -62°; N2-C7-C8-C9 124° | 5.3

CN(/C=C\CCl)Cc1ccc(Cl)cc1:

1: C1-N2-C3-C4 163°; C3-C4-C5-Cl6 90°; C1-N2-C7-C8 -76°; N2-C7-C8-C9 164° | 0.0
2: C1-N2-C3-C4 1°; C3-C4-C5-Cl6 91°; C1-N2-C7-C8 65°; N2-C7-C8-C9 -131° | 1.6
3: C1-N2-C3-C4 -178°; C3-C4-C5-Cl6 -97°; C1-N2-C7-C8 97°; N2-C7-C8-C9 175° | 1.8